Isomers (calculated, gas phase, 298.15 K)

C12H23NO2 (±0.7 kcal/mol):

isomer: enthalpy above the lowest of these (kcal/mol)
CC(C)(C)[C@@H]1[C@H](N)CCC[C@]1(C)C(=O)O: 0.0
COC(=O)C[C@@H](C)[C@@H]1CCCCCNC1: 21.2
C[C@@H]1[C@@H](OCCO)C[C@@H]2CCC[C@@]21CN: 25.4
CO[C@@H]1CCCC[C@@H]1O[C@H]1CCCCN1: 28.6
OC[C@@H]1CC[C@H]2CCCCCN[C@@H]2OC1: 33.3
COCN1CCC[C@@H]2C[C@@H](CCO)C[C@H]21: 34.5

C7H11NO (±0.19 kcal/mol):

C=C/C=C/C=N/CCO: 0.0
C=C/C=C\C=N\CCO: 2.0
C=C/C=C/C=N\CCO: 2.7
C=C/C=C\C=N/CCO: 4.9

C10H12O3S (±0.2 kcal/mol):

CS(=O)(=O)C/C(O)=C/c1ccccc1: 0.0
CS(=O)(=O)C/C(O)=C\c1ccccc1: 1.9

C11H7NO2 (±0.6 kcal/mol):

CC(=O)c1cc2ccc(C#N)cc2o1: 0.0
CC(=O)c1ccc2cc(C#N)oc2c1: 3.7
C#Cc1ccc2cc(C(N)=O)oc2c1: 19.5
C#Cc1cc2ccc(C(N)=O)cc2o1: 21.8
C#Cc1cc(Oc2ccccc2)on1: 76.4

C9H10O3 (±0.2 kcal/mol):

C#C[C@@H](C=C)O/C=C\OC(C)=O: 0.0
C#C[C@@H](C=C)O/C=C/OC(C)=O: 0.4

C12H11Cl (±0.6 kcal/mol):

C=C/C=C/C(=C)c1ccc(Cl)cc1: 0.0
C=C(C)CC#Cc1ccc(Cl)cc1: 14.2
C#CC/C=C(/C)c1ccc(Cl)cc1: 17.9
CC#C[C@@H]1C[C@@H]1c1ccc(Cl)cc1: 22.4

C7H13NO2 (±0.2 kcal/mol):

N[C@@H]1CC[C@@H](O)C[C@H]1C=O: 0.0
N[C@@H]1CC[C@@H](O)C[C@@H]1C=O: 0.2
N[C@@H]1CC[C@H](O)C[C@H]1C=O: 0.4
N[C@@H]1CC[C@H](O)C[C@@H]1C=O: 0.9

C6H9NO4S (±0.2 kcal/mol):

CC(=O)CC(=O)O/N=C\[S@@](C)=O: 0.0
CC(=O)CC(=O)O/N=C/[S@@](C)=O: 1.5